## Vibrations of COc1ncc(S)cn1, C5H6N2OS, calculated (gas phase, harmonic)

Frequencies (harmonic, cm-1): 79, 124, 149, 202, 203, 296, 306, 390, 426, 534, 548, 650, 696, 818, 860, 928, 994, 1005, 1042, 1085, 1165, 1187, 1200, 1230, 1304, 1374, 1400, 1441, 1498, 1508, 1516, 1584, 1628, 2689, 3062, 3142, 3177, 3178, 3184
Zero-point energy: 68.3 kcal/mol
Entropy at 298.15 K (vibrations below 60 cm^-1 counted as 60): 383.1 J/(mol K)
Rotational constants (GHz): 4.985, 0.740, 0.650